# Conformers, computed (isolated molecules, atoms numbered as in the SMILES, hydrogens last, ±0.4 kJ/mol)

## N#C[C@@](Cl)(c1cc(O)c(Br)cc1C=O)[C@@H]1C[C@@H](Cl)C[C@@H](C(N)=O)C1

| conformer | shape | energy above the lowest (kJ/mol) |
| --- | --- | --- |
| 1 | C2-C3-C5-C6 -128°; C6-C7-O8-H26 180°; C11-C12-C13-O14 -170°; C2-C3-C15-C16 170°; C19-C20-C21-N22 136°; C3 on C15 equatorial; Cl18 on C17 axial; C21 on C20 axial; hydrogen bond N22-H···O14 2.16 Å | 0.00 |
| 2 | C2-C3-C5-C6 5°; C6-C7-O8-H26 -2°; C11-C12-C13-O14 -3°; C2-C3-C15-C16 55°; C19-C20-C21-N22 -57°; C3 on C15 equatorial; Cl18 on C17 axial; C21 on C20 axial | 11.25 |
| 3 | C2-C3-C5-C6 8°; C6-C7-O8-H26 180°; C11-C12-C13-O14 11°; C2-C3-C15-C16 58°; C19-C20-C21-N22 -106°; C3 on C15 axial; Cl18 on C17 equatorial; C21 on C20 equatorial | 12.20 |
| 4 | C2-C3-C5-C6 6°; C6-C7-O8-H26 -180°; C11-C12-C13-O14 -3°; C2-C3-C15-C16 61°; C19-C20-C21-N22 -123° | 16.42 |
| 5 | C2-C3-C5-C6 -131°; C6-C7-O8-H26 180°; C11-C12-C13-O14 -167°; C2-C3-C15-C16 165°; C19-C20-C21-N22 -149°; C3 on C15 axial; Cl18 on C17 equatorial; C21 on C20 equatorial | 18.61 |

## N#C[C@@](Cl)(c1cc(O)c(Br)cc1C=O)[C@@H]1C[C@@H](Cl)C[C@H](C(N)=O)C1

| conformer | shape | energy above the lowest (kJ/mol) |
| --- | --- | --- |
| 1 | C2-C3-C5-C6 5°; C6-C7-O8-H26 -180°; C11-C12-C13-O14 12°; C2-C3-C15-C16 56°; C19-C20-C21-N22 118°; C3 on C15 equatorial; Cl18 on C17 axial; C21 on C20 equatorial | 0.00 |
| 2 | C2-C3-C5-C6 114°; C6-C7-O8-H26 180°; C11-C12-C13-O14 13°; C2-C3-C15-C16 171°; C19-C20-C21-N22 135°; C3 on C15 equatorial; Cl18 on C17 axial; C21 on C20 equatorial | 9.88 |
| 3 | C2-C3-C5-C6 4°; C6-C7-O8-H26 0°; C11-C12-C13-O14 15°; C2-C3-C15-C16 55°; C19-C20-C21-N22 121°; C3 on C15 equatorial; Cl18 on C17 axial; C21 on C20 equatorial | 11.61 |
| 4 | C2-C3-C5-C6 -158°; C6-C7-O8-H26 179°; C11-C12-C13-O14 19°; C2-C3-C15-C16 54°; C19-C20-C21-N22 113°; C3 on C15 equatorial; Cl18 on C17 axial; C21 on C20 equatorial | 13.41 |
| 5 | C2-C3-C5-C6 29°; C6-C7-O8-H26 -179°; C11-C12-C13-O14 -11°; C2-C3-C15-C16 -179°; C19-C20-C21-N22 136°; C3 on C15 equatorial; Cl18 on C17 axial; C21 on C20 equatorial | 15.05 |